## Computed electron affinities of radicals (isolated molecules, 298.15 K, machine-learned potential, ±0.6 kcal/mol)

| radical | anion | electron affinity (kcal/mol) |
| --- | --- | --- |
| [CH2]C(=O)C1CCC=CC1CC(=O)O | [CH2-]C(=O)C1CCC=CC1CC(=O)O | 50.0 |
| CC(=O)[C]1CCC=CC1CC(=O)O | CC(=O)[C-]1CCC=CC1CC(=O)O | 42.5 |
| CC(=O)C1CCC=CC1[CH]C(=O)O | CC(=O)C1CCC=CC1[CH-]C(=O)O | 51.3 |
| CC(=O)C1CCC=CC1CC([O])=O | CC(=O)C1CCC=CC1CC(=O)[O-] | 86.3 |
| [CH2]C(=O)C1CCC=CC1F | [CH2-]C(=O)C1CCC=CC1F | 47.6 |
| CC(=O)[C]1CCC=CC1F | CC(=O)[C-]1CCC=CC1F | 48.2 |
| [CH2]C(=O)CC1C=CCCC1B(O)O | [CH2-]C(=O)CC1C=CCCC1B(O)O | 63.3 |
| CC(=O)[CH]C1C=CCCC1B(O)O | CC(=O)[CH-]C1C=CCCC1B(O)O | 58.6 |
| CC(=O)CC1C=CCCC1B([O])O | CC(=O)CC1C=CCCC1B([O-])O | 76.8 |
| [CH2]C(=O)CC1CC=CCC1 | [CH2-]C(=O)CC1CC=CCC1 | 44.1 |
| CC(=O)[CH]C1CC=CCC1 | CC(=O)[CH-]C1CC=CCC1 | 41.7 |
| [CH2]C(=O)CC1CCC=CC1c1ccccc1 | [CH2-]C(=O)CC1CCC=CC1c1ccccc1 | 46.8 |
| CC(=O)[CH]C1CCC=CC1c1ccccc1 | CC(=O)[CH-]C1CCC=CC1c1ccccc1 | 45.9 |
| [CH2]C(=O)NC1C=CCCC1 | [CH2-]C(=O)NC1C=CCCC1 | 36.8 |
| CC(=O)[N]C1C=CCCC1 | CC(=O)[N-]C1C=CCCC1 | 62.5 |
| [CH2]C(=O)NC1C=CCCC1C(C)C | [CH2-]C(=O)NC1C=CCCC1C(C)C | 39.8 |
| CC(=O)[N]C1C=CCCC1C(C)C | CC(=O)[N-]C1C=CCCC1C(C)C | 64.6 |
| [CH2]C(=O)NC1C=CCCC1C=O | [CH2-]C(=O)NC1C=CCCC1C=O | 43.2 |
| CC(=O)[N]C1C=CCCC1C=O | CC(=O)[N-]C1C=CCCC1C=O | 70.4 |
| CC(=O)NC1C=CCC[C]1C=O | CC(=O)NC1C=CCC[C-]1C=O | 54.8 |